**Torsional profiles (calculated, isolated molecules, the rest relaxed at each angle, atoms numbered as in the SMILES, hydrogens last, ±0.1 kcal/mol)**

N#C/C=C/CF:

C3-C4-C5-F6 angle (degrees),energy (kcal/mol)
0,0.0
30,1.4
60,3.4
90,2.4
120,1.3
150,1.8
180,2.7
210,1.8
240,1.3
270,2.4
300,3.4
330,1.4

O=C1CCC[C@@H]1C(F)(F)F:

C5-C6-C7-F8 angle (degrees),energy (kcal/mol)
0,3.7
30,1.8
60,0.0
90,1.9
120,3.7
150,1.9
180,0.0
210,1.9
240,3.7
270,1.9
300,0.0
330,1.8

CC(=C=O)c1ccc(C)cc1:

C1-C2-C5-C6 angle (degrees),energy (kcal/mol)
0,0.0
30,0.8
60,2.3
90,3.2
120,2.3
150,0.8
180,0.0
210,0.8
240,2.3
270,3.2
300,2.3
330,0.8